## Proton affinities of C#CC(C)CCC(N)=O, calculated (isolated molecules, 298.15 K, from a machine-learned potential, ±2 kJ/mol)

ion formed,atom,proton affinity (kJ/mol)
C#CC(C)CCC(N)=[OH+],O,898